# Heats of reaction, calculated (isolated molecules, 298.15 K, ±0.6 kcal/mol)

reaction                                     type                                reaction enthalpy (kcal/mol)  ΔG (kcal/mol)
SC1CCC(S)CC1 + ClCl = SC1CCC(S)C(Cl)C1 + Cl  chlorination of a saturated carbon  -30.9                         -30.4
SC1CCC(S)CC1 + ClCl = SC1CCC(S)(Cl)CC1 + Cl  chlorination of a saturated carbon  -30.4                         -29.7